## Electron affinities of radicals (calculated, gas phase, 298.15 K, ±0.5 kcal/mol)

| radical | anion | electron affinity (kcal/mol) |
| --- | --- | --- |
| CCC[N]S(=O)(=O)CC(=O)O | CCC[N-]S(=O)(=O)CC(=O)O | 74.8 |
| CCCNS(=O)(=O)[CH]C(=O)O | CCCNS(=O)(=O)[CH-]C(=O)O | 74.9 |
| CCCNS(=O)(=O)CC([O])=O | CCCNS(=O)(=O)CC(=O)[O-] | 102.0 |
| [O]CC([SiH3])Cc1ccc(C(F)(F)F)cc1 | [O-]CC([SiH3])Cc1ccc(C(F)(F)F)cc1 | 59.5 |